# Bond dissociation enthalpy by substituent, calculated (gas phase, 298.15 K, ±0.7 kcal/mol)

| substituent | molecule | product | bond dissociation enthalpy (kcal/mol) |
| --- | --- | --- | --- |
| fluoro | O=C(CF)Nc1cccc(Cc2ccccc2)c1 | O=[C]Nc1cccc(Cc2ccccc2)c1 + [CH2]F | 88.8 |
| amino | NCC(=O)Nc1cccc(Cc2ccccc2)c1 | [CH2]N + O=[C]Nc1cccc(Cc2ccccc2)c1 | 82.8 |
| chloro | O=C(CCl)Nc1cccc(Cc2ccccc2)c1 | O=[C]Nc1cccc(Cc2ccccc2)c1 + [CH2]Cl | 85.2 |
| H | CC(=O)Nc1cccc(Cc2ccccc2)c1 | [CH3] + O=[C]Nc1cccc(Cc2ccccc2)c1 | 87.7 |
| methyl | CCC(=O)Nc1cccc(Cc2ccccc2)c1 | [CH2]C + O=[C]Nc1cccc(Cc2ccccc2)c1 | 86.8 |